Conformers, calculated (gas phase, atoms numbered as in the SMILES, hydrogens last, machine-learned potential, ±0.1 kcal/mol)

**COC(=O)c1nnc(NN)c(B(O)O)c1CO**

conformer,shape,energy above the lowest (kcal/mol)
1,C1-O2-C3-O4 -2°; O2-C3-C5-N6 -35°; N7-C8-N9-N10 -149°; C8-N9-N10-H22 103°; C8-C11-B12-O13 -125°; hydrogen bond O13-H···O17 2.21 Å; hydrogen bond O17-H···O4 2.17 Å,0.00
2,C1-O2-C3-O4 3°; O2-C3-C5-N6 33°; N7-C8-N9-N10 -5°; C8-N9-N10-H22 148°; C8-C11-B12-O13 -35°; hydrogen bond N9-H···O13 2.02 Å; hydrogen bond O14-H···O17 1.89 Å; hydrogen bond O17-H···O4 2.16 Å,2.11
3,C1-O2-C3-O4 3°; O2-C3-C5-N6 28°; N7-C8-N9-N10 -158°; C8-N9-N10-H22 -141°; C8-C11-B12-O13 -109°; hydrogen bond O17-H···O4 1.96 Å,5.27
4,C1-O2-C3-O4 1°; O2-C3-C5-N6 124°; N7-C8-N9-N10 -135°; C8-N9-N10-H22 -146°; C8-C11-B12-O13 46°; hydrogen bond O14-H···O17 1.92 Å,7.01
5,C1-O2-C3-O4 1°; O2-C3-C5-N6 -141°; N7-C8-N9-N10 -11°; C8-N9-N10-H22 85°; C8-C11-B12-O13 110°; hydrogen bond N9-H···O14 2.29 Å,8.88

**COC(=O)CO/C=C\[S@@](C)=O**

conformer,shape,energy above the lowest (kcal/mol)
1,C1-O2-C3-O4 0°; O2-C3-C5-O6 177°; C3-C5-O6-C7 79°; C5-O6-C7-C8 -162°; C7-C8-S9-C10 81°,0.00
2,C1-O2-C3-O4 1°; O2-C3-C5-O6 2°; C3-C5-O6-C7 78°; C5-O6-C7-C8 -167°; C7-C8-S9-C10 75°,0.94
3,C1-O2-C3-O4 1°; O2-C3-C5-O6 -168°; C3-C5-O6-C7 -70°; C5-O6-C7-C8 174°; C7-C8-S9-C10 81°,0.96

**C=CCCSSC[SiH3]**

conformer,shape,energy above the lowest (kcal/mol)
1,C1-C2-C3-C4 -117°; C2-C3-C4-S5 180°; C3-C4-S5-S6 -69°; C4-S5-S6-C7 -84°; S5-S6-C7-Si8 -180°,0.00
2,C1-C2-C3-C4 119°; C2-C3-C4-S5 65°; C3-C4-S5-S6 67°; C4-S5-S6-C7 84°; S5-S6-C7-Si8 178°,0.17
3,C1-C2-C3-C4 -115°; C2-C3-C4-S5 -175°; C3-C4-S5-S6 -64°; C4-S5-S6-C7 94°; S5-S6-C7-Si8 179°,0.21
4,C1-C2-C3-C4 121°; C2-C3-C4-S5 62°; C3-C4-S5-S6 63°; C4-S5-S6-C7 -94°; S5-S6-C7-Si8 -178°,0.22
5,C1-C2-C3-C4 124°; C2-C3-C4-S5 63°; C3-C4-S5-S6 63°; C4-S5-S6-C7 -95°; S5-S6-C7-Si8 178°,0.24

**CC(C)c1c(C#N)ccc(C=O)c1Sc1cc(Br)ccc1CCO**

conformer,shape,energy above the lowest (kcal/mol)
1,C1-C2-C4-C5 66°; C9-C10-C11-O12 -15°; C10-C13-S14-C15 118°; C13-S14-C15-C16 -32°; C20-C21-C22-C23 103°,0.00
2,C1-C2-C4-C5 -63°; C9-C10-C11-O12 10°; C10-C13-S14-C15 66°; C13-S14-C15-C16 32°; C20-C21-C22-C23 98°,0.75
3,C1-C2-C4-C5 118°; C9-C10-C11-O12 12°; C10-C13-S14-C15 65°; C13-S14-C15-C16 31°; C20-C21-C22-C23 97°,1.17
4,C1-C2-C4-C5 58°; C9-C10-C11-O12 -15°; C10-C13-S14-C15 124°; C13-S14-C15-C16 125°; C20-C21-C22-C23 81°,1.45
5,C1-C2-C4-C5 58°; C9-C10-C11-O12 -23°; C10-C13-S14-C15 -50°; C13-S14-C15-C16 127°; C20-C21-C22-C23 21°,1.91